# Computed enthalpies of homolysis (isolated molecules, 298.15 K, ±2 kJ/mol)

## CC#CC(Cl)CCC1CO1

bond: radicals formed; enthalpy of homolysis (kJ/mol)
C-C: [CH3] + [C]#CC(Cl)CCC1CO1; 528.9
C-C: [C]#CC + Cl[CH]CCC1CO1; 500.6
C-Cl: CC#C[CH]CCC1CO1 + [Cl]; 300.3
C-C: CC#C[CH]Cl + [CH2]CC1CO1; 326.9
C-C: [CH2]C(Cl)C#CC + [CH2]C1CO1; 369.0
C-C: [CH2]CC(Cl)C#CC + [CH]1CO1; 403.7
C-H: [CH2]C#CC(Cl)CCC1CO1 + [H]; 381.0
C-H: CC#C[C](Cl)CCC1CO1 + [H]; 358.3
C-H: CC#CC(Cl)[CH]CC1CO1 + [H]; 413.1
C-H: CC#CC(Cl)C[CH]C1CO1 + [H]; 408.1
C-H: CC#CC(Cl)CC[C]1CO1 + [H]; 429.7
C-H: CC#CC(Cl)CCC1[CH]O1 + [H]; 434.2

## CC#CC(Cl)CCCN

C-C: [CH3] + [C]#CC(Cl)CCCN; 528.5
C-C: [C]#CC + NCCC[CH]Cl; 501.7
C-Cl: CC#C[CH]CCCN + [Cl]; 301.4
C-C: CC#C[CH]Cl + [CH2]CCN; 326.5
C-C: [CH2]C(Cl)C#CC + [CH2]CN; 378.7
C-C: [CH2]CC(Cl)C#CC + [CH2]N; 345.2
C-N: [CH2]CCC(Cl)C#CC + [NH2]; 358.2
C-H: [CH2]C#CC(Cl)CCCN + [H]; 380.5
C-H: CC#C[C](Cl)CCCN + [H]; 361.8
C-H: CC#CC(Cl)[CH]CCN + [H]; 412.8
C-H: CC#CC(Cl)C[CH]CN + [H]; 415.0
C-H: CC#CC(Cl)CC[CH]N + [H]; 381.0
N-H: CC#CC(Cl)CCC[NH] + [H]; 417.4